# Reaction enthalpies from bond strengths, calculated (isolated molecules, 298.15 K, bond dissociation enthalpies in kJ/mol, ±3 kJ/mol)

CC(=O)NCCc1cccc(N(C)C)c1 + [H][H] → CNC(C)=O + Cc1cccc(N(C)C)c1; broken C-C in CC(=O)NCCc1cccc(N(C)C)c1 307.0, H-H in [H][H] 435.4; formed C-H in CNC(C)=O 391.9, C-H in Cc1cccc(N(C)C)c1 375.3; ΔH 742.4 - 767.2 = -24.8 kJ/mol